**Electron affinities of radicals, computed (gas phase, 298.15 K, machine-learned potential, ±2 kJ/mol)**

radical	anion	electron affinity (kJ/mol)
C=CC1C[C]1C=O	C=CC1C[C-]1C=O	192
C=CC1C[C]1S(C)(=O)=O	C=CC1C[C-]1S(C)(=O)=O	217
[CH2]S(=O)(=O)C1CC1C=C	C=CC1CC1S([CH2-])(=O)=O	220